Computed reaction enthalpies from bond strengths (isolated molecules, 298.15 K, bond dissociation enthalpies in kcal/mol, ±0.6 kcal/mol)

NCCC(=O)CCl + ammonia, N → NCCC(N)=O + chloromethane, CCl: ΔH -11.5 kcal/mol
  broken: C-C in NCCC(=O)CCl 80.3, N-H in ammonia, N 107.2
  formed: C-N in NCCC(N)=O 99.9, C-H in chloromethane, CCl 99.1

Nc1ccc(C(=O)CC=O)cc1 + ammonia, N → NC(=O)c1ccc(N)cc1 + acetaldehyde, CC=O: ΔH -9.3 kcal/mol
  broken: C-C in Nc1ccc(C(=O)CC=O)cc1 75.7, N-H in ammonia, N 107.2
  formed: C-N in NC(=O)c1ccc(N)cc1 96.9, C-H in acetaldehyde, CC=O 95.3

O=C(Br)Cc1ccc(F)cc1 + chloromethane, CCl → methane, C + O=C(Br)Cc1ccc(F)c(Cl)c1: ΔH -2.2 kcal/mol
  broken: H-C in O=C(Br)Cc1ccc(F)cc1 115.5, C-Cl in chloromethane, CCl 83.6
  formed: H-C in methane, C 104.7, C-Cl in O=C(Br)Cc1ccc(F)c(Cl)c1 96.6